# Tautomers, calculated (gas phase, 298.15 K, ±2 kJ/mol)

| tautomer A | tautomer B | ΔH (A to B) (kJ/mol) | ΔG (A to B) (kJ/mol) | B at equilibrium (%) |
| --- | --- | --- | --- | --- |
| COC(=O)C1CC(c2ccccc2)=C(O)O1 | COC(=O)C1CC(c2ccccc2)C(=O)O1 | -79.2 | -79.6 | >99 |
| COC(O)=C1CC(c2ccccc2)C(=O)O1 | COC(=O)C1CC(c2ccccc2)C(=O)O1 | -107.8 | -105.9 | >99 |
| COC(O)=C1CC(c2ccccc2)=C(O)O1 | COC(=O)C1CC(c2ccccc2)C(=O)O1 | -187.7 | -183.8 | >99 |
| COC(O)=C1CC(c2ccccc2)OC1=O | COC(=O)C1CC(c2ccccc2)OC1=O | -44.5 | -47.7 | >99 |
| COC(=O)C1=C(O)OC(c2ccccc2)C1 | COC(=O)C1CC(c2ccccc2)OC1=O | -39.1 | -41.2 | >99 |
| COC1CC(C#N)=C(O)O1 | COC1CC(C#N)C(=O)O1 | -63.2 | -62.6 | >99 |
| COC1=C(O)OC(C#N)C1 | COC1CC(C#N)OC1=O | -107.0 | -105.2 | >99 |
| COC1CC(C(=O)O)=C(O)O1 | COC1CC(C(=O)O)C(=O)O1 | -39.9 | -40.6 | >99 |
| COC1CC(=C(O)O)C(=O)O1 | COC1CC(C(=O)O)C(=O)O1 | -41.0 | -42.2 | >99 |
| COC1=C(O)OC(=C(O)O)C1 | COC1CC(C(=O)O)OC1=O | -207.1 | -199.7 | >99 |
| COC1=C(O)OC(C(=O)O)C1 | COC1CC(C(=O)O)OC1=O | -103.3 | -102.3 | >99 |
| COC1CC(=C(O)O)OC1=O | COC1CC(C(=O)O)OC1=O | -99.6 | -94.9 | >99 |